Electron affinities of radicals, calculated (gas phase, 298.15 K, from a machine-learned potential, ±0.5 kcal/mol)

radical               anion                  electron affinity (kcal/mol)
CC(=O)[CH]NC(=O)NCN   CC(=O)[CH-]NC(=O)NCN   40.9
CC(=O)CNC(=O)N[O]     CC(=O)CNC(=O)N[O-]     41.3
CC(=O)[CH]NC(=O)NO    CC(=O)[CH-]NC(=O)NO    50.3
CC(=O)CNC(=O)[N]O     CC(=O)CNC(=O)[N-]O     50.8
[CH2]C(=O)CNC(=O)NCN  [CH2-]C(=O)CNC(=O)NCN  55.0
[CH2]C(=O)CNC(=O)NO   [CH2-]C(=O)CNC(=O)NO   62.1
CC(=O)CNC(=O)[N]CN    CC(=O)CNC(=O)[N-]CN    65.8
CC(=O)C[N]C(=O)NCN    CC(=O)C[N-]C(=O)NCN    68.4
CC(=O)C[N]C(=O)NO     CC(=O)C[N-]C(=O)NO     74.8